# Calculated proton affinities (isolated molecules, 298.15 K, ±0.5 kcal/mol)

## CCCCC(C)SC

ion formed,atom,proton affinity (kcal/mol)
CCCCC(C)[SH+]C,S,206.6

## COC(=O)C(C)CCF

ion formed,atom,proton affinity (kcal/mol)
COC(=[OH+])C(C)CCF,O,206.3
C[OH+]C(=O)C(C)CCF,O,188.8

## COC(=O)C(C)CCS

ion formed,atom,proton affinity (kcal/mol)
COC(=[OH+])C(C)CCS,O,208.3
C[OH+]C(=O)C(C)CCS,O,190.6

## COC(=O)CCC(C)C

ion formed,atom,proton affinity (kcal/mol)
COC(=[OH+])CCC(C)C,O,200.8
C[OH+]C(=O)CCC(C)C,O,181.8

## COC(=O)CCC(C)F

ion formed,atom,proton affinity (kcal/mol)
COC(=[OH+])CCC(C)F,O,207.0
C[OH+]C(=O)CCC(C)F,O,189.0

## COC(=O)CCC(C)O

ion formed,atom,proton affinity (kcal/mol)
COC(=[OH+])CCC(C)O,O,216.7

## COC(C)CCC(=O)O

ion formed,atom,proton affinity (kcal/mol)
C[OH+]C(C)CCC(=O)O,O,216.1